Bond lengths and angles (computed, isolated molecules, atoms numbered as in the SMILES, hydrogens last)

**C[C@]1(OC(F)(F)F)[C@@H](Cc2nnco2)CCC[C@@H]1S(C)(=O)=O**

bond,length (Å)
C1-C2,1.521
C2-O3,1.469
O3-C4,1.336
C4-F5,1.338
C4-F6,1.338
C4-F7,1.326
C2-C8,1.548
C8-C9,1.539
C9-C10,1.480
C10:N11,1.289
N11:N12,1.405
N12:C13,1.283
C13:O14,1.354
C8-C15,1.533
C15-C16,1.521
C16-C17,1.522
C17-C18,1.535
C18-S19,1.810
S19-C20,1.765
S19=O21,1.435
S19=O22,1.436
C18-C2,1.537
O14:C10,1.360

angle,value (degrees)
C1-C2-O3,111.6
C1-C2-C8,110.6
C1-C2-C18,113.9
O3-C2-C8,108.7
O3-C2-C18,102.3
C8-C2-C18,109.4
C2-O3-C4,122.1
O3-C4-F5,113.7
O3-C4-F6,113.2
O3-C4-F7,107.6
F5-C4-F6,106.7
F5-C4-F7,108.0
F6-C4-F7,107.4
C2-C8-C9,112.3

**OC[C@H]1C[C@H]1/C=C\c1ccncc1**

bond,length (Å)
O1-C2,1.419
C2-C3,1.502
C3-C4,1.497
C4-C5,1.506
C5-C6,1.477
C6=C7,1.343
C7-C8,1.469
C8:C9,1.397
C9:C10,1.389
C10:N11,1.335
N11:C12,1.336
C12:C13,1.387
C5-C3,1.519
C13:C8,1.397

angle,value (degrees)
O1-C2-C3,112.2
C2-C3-C4,120.3
C2-C3-C5,118.8
C4-C3-C5,59.9
C3-C4-C5,60.7
C4-C5-C6,119.6
C4-C5-C3,59.3
C6-C5-C3,120.1
C5-C6-C7,126.4
C6-C7-C8,127.0
C7-C8-C9,123.6
C7-C8-C13,119.7
C9-C8-C13,116.8
C8-C9-C10,119.2

**OC[C@H]1C[C@@H]1/C=C/c1ccncc1**

bond,length (Å)
O1-C2,1.419
C2-C3,1.499
C3-C4,1.501
C4-C5,1.514
C5-C6,1.479
C6=C7,1.338
C7-C8,1.466
C8:C9,1.395
C9:C10,1.389
C10:N11,1.334
N11:C12,1.338
C12:C13,1.386
C5-C3,1.502
C13:C8,1.398

angle,value (degrees)
O1-C2-C3,112.3
C2-C3-C4,119.5
C2-C3-C5,118.3
C4-C3-C5,60.6
C3-C4-C5,59.8
C4-C5-C6,119.9
C4-C5-C3,59.7
C6-C5-C3,122.4
C5-C6-C7,125.0
C6-C7-C8,125.8
C7-C8-C9,119.5
C7-C8-C13,124.0
C9-C8-C13,116.6
C8-C9-C10,119.7